**Conformers of CO[P@@](=O)(O)OCc1ccncc1, computed (isolated molecules, atoms numbered as in the SMILES, hydrogens last, from a machine-learned potential, ±0.4 kJ/mol)**

{"conformer": "1", "shape": "C1-O2-P3-O4 56°; O2-P3-O5-H17 -106°; O2-P3-O6-C7 156°; P3-O6-C7-C8 -104°; O6-C7-C8-C9 77°", "delta_e_kj_per_mol": 0.0}
{"conformer": "2", "shape": "C1-O2-P3-O4 -44°; O2-P3-O5-H17 -155°; O2-P3-O6-C7 94°; P3-O6-C7-C8 -70°; O6-C7-C8-C9 103°", "delta_e_kj_per_mol": 1.0}
{"conformer": "3", "shape": "C1-O2-P3-O4 -46°; O2-P3-O5-H17 -153°; O2-P3-O6-C7 82°; P3-O6-C7-C8 111°; O6-C7-C8-C9 110°", "delta_e_kj_per_mol": 1.6}
{"conformer": "4", "shape": "C1-O2-P3-O4 -57°; O2-P3-O5-H17 -154°; O2-P3-O6-C7 156°; P3-O6-C7-C8 70°; O6-C7-C8-C9 75°", "delta_e_kj_per_mol": 1.8}
{"conformer": "5", "shape": "C1-O2-P3-O4 -46°; O2-P3-O5-H17 -150°; O2-P3-O6-C7 80°; P3-O6-C7-C8 -180°; O6-C7-C8-C9 -159°", "delta_e_kj_per_mol": 2.4}